Effects of one substituent (computed, gas phase, 298.15 K, ±2 kJ/mol)

Bond dissociation enthalpy

substituent	molecule	product	bond dissociation enthalpy (kJ/mol)
dimethylamino	CN(C)c1c[nH]c2ccccc12	CN(C)c1c[nH]c2ccc[c]c12 + [H]	469.9
ethyl	CCc1c[nH]c2ccccc12	CCc1c[nH]c2ccc[c]c12 + [H]	471.6
hydroxymethyl	OCc1c[nH]c2ccccc12	OCc1c[nH]c2ccc[c]c12 + [H]	474.6
amino	Nc1c[nH]c2ccccc12	Nc1c[nH]c2ccc[c]c12 + [H]	472.1
4-nitrophenyl	O=[N+]([O-])c1ccc(-c2c[nH]c3ccccc23)cc1	O=[N+]([O-])c1ccc(-c2c[nH]c3ccc[c]c23)cc1 + [H]	469.9
methylthio	CSc1c[nH]c2ccccc12	CSc1c[nH]c2ccc[c]c12 + [H]	475.6
difluoromethyl	FC(F)c1c[nH]c2ccccc12	FC(F)c1c[nH]c2ccc[c]c12 + [H]	475.1
phenoxy	c1ccc(Oc2c[nH]c3ccccc23)cc1	[c]1cccc2[nH]cc(Oc3ccccc3)c12 + [H]	476.5

Proton affinity

substituent	molecule	product	proton affinity (kJ/mol)
chloromethyl	COP(OC)OCCCl	COP(OCCCl)[OH+]C	830.9
4-cyanophenyl	COP(OC)OCc1ccc(C#N)cc1	COP(OCc1ccc(C#N)cc1)[OH+]C	815.6
nitro	COP(OC)OC[N+](=O)[O-]	COP(OC[N+](=O)[O-])[OH+]C	825.7
4-methylphenyl	COP(OC)OCc1ccc(C)cc1	COP(OCc1ccc(C)cc1)[OH+]C	866.4
isopropyl	COP(OC)OCC(C)C	COP(OCC(C)C)[OH+]C	829.6
2-furyl	COP(OC)OCc1ccco1	COP(OCc1ccco1)[OH+]C	852.6
2-thienyl	COP(OC)OCc1cccs1	COP(OCc1cccs1)[OH+]C	865.1
carboxymethyl	COP(OC)OCCC(=O)O	COP(OCCC(=O)O)[OH+]C	889.5